Calculated isomers (gas phase, 298.15 K, ±0.01 eV)

C7H8OS:

isomer	relative enthalpy (eV)
C#CC[C@@H]1C=C1[S@@](C)=O	0.000
C#CC[C@@H]1C=C1[S@](C)=O	0.033

C11H17N3O2S:

isomer	relative enthalpy (eV)
c1onnc1S[C@@]12CCCCO[C@@H]1CCCN2	0.000
c1onnc1S[C@@]12CCCCO[C@H]1CCCN2	0.127